# Bond dissociation enthalpy by substituent (calculated, gas phase, 298.15 K, ±1.9 kJ/mol)

substituent: molecule, product, bond dissociation enthalpy (kJ/mol)
ethynyl: C#CC1CCC=C1CO, C#C[C]1CCC=C1CO + [H], 320
4-fluorophenyl: OCC1=CCCC1c1ccc(F)cc1, OCC1=CCC[C]1c1ccc(F)cc1 + [H], 332
methyl: CC1CCC=C1CO, C[C]1CCC=C1CO + [H], 349
H: OCC1=CCCC1, OCC1=CCC[CH]1 + [H], 358
carboxymethyl: O=C(O)CC1CCC=C1CO, O=C(O)C[C]1CCC=C1CO + [H], 359
fluoromethyl: OCC1=CCCC1CF, OCC1=CCC[C]1CF + [H], 359
fluoro: OCC1=CCCC1F, OCC1=CCC[C]1F + [H], 370

substituent: molecule | product | bond dissociation enthalpy (kJ/mol)
dimethylamino: C=Cc1ccc(N(C)C)s1 | C=Cc1[c]cc(N(C)C)s1 + [H] | 481
methoxy: C=Cc1ccc(OC)s1 | C=Cc1[c]cc(OC)s1 + [H] | 482
amino: C=Cc1ccc(N)s1 | C=Cc1[c]cc(N)s1 + [H] | 482
tert-butyl: C=Cc1ccc(C(C)(C)C)s1 | C=Cc1[c]cc(C(C)(C)C)s1 + [H] | 482
hydroxy: C=Cc1ccc(O)s1 | C=Cc1[c]cc(O)s1 + [H] | 482
methylthio: C=Cc1ccc(SC)s1 | C=Cc1[c]cc(SC)s1 + [H] | 483
acetoxy: C=Cc1ccc(OC(C)=O)s1 | C=Cc1[c]cc(OC(C)=O)s1 + [H] | 483
cyclopropyl: C=Cc1ccc(C2CC2)s1 | C=Cc1[c]cc(C2CC2)s1 + [H] | 483
aminomethyl: C=Cc1ccc(CN)s1 | C=Cc1[c]cc(CN)s1 + [H] | 483
isopropyl: C=Cc1ccc(C(C)C)s1 | C=Cc1[c]cc(C(C)C)s1 + [H] | 483
ethyl: C=Cc1ccc(CC)s1 | C=Cc1[c]cc(CC)s1 + [H] | 483
methyl: C=Cc1ccc(C)s1 | C=Cc1[c]cc(C)s1 + [H] | 483
benzyl: C=Cc1ccc(Cc2ccccc2)s1 | C=Cc1[c]cc(Cc2ccccc2)s1 + [H] | 483
mercapto: C=Cc1ccc(S)s1 | C=Cc1[c]cc(S)s1 + [H] | 483
bromo: C=Cc1ccc(Br)s1 | C=Cc1[c]cc(Br)s1 + [H] | 483
acetamido: C=Cc1ccc(NC(C)=O)s1 | C=Cc1[c]cc(NC(C)=O)s1 + [H] | 483
chloro: C=Cc1ccc(Cl)s1 | C=Cc1[c]cc(Cl)s1 + [H] | 484
phenyl: C=Cc1ccc(-c2ccccc2)s1 | C=Cc1[c]cc(-c2ccccc2)s1 + [H] | 484
H: 2-vinylthiophene, C=Cc1cccs1 | C=Cc1[c]ccs1 + [H] | 484
hydroxymethyl: C=Cc1ccc(CO)s1 | C=Cc1[c]cc(CO)s1 + [H] | 484
fluoro: C=Cc1ccc(F)s1 | C=Cc1[c]cc(F)s1 + [H] | 484
carbamoyl: C=Cc1ccc(C(N)=O)s1 | C=Cc1[c]cc(C(N)=O)s1 + [H] | 484
acetyl: C=Cc1ccc(C(C)=O)s1 | C=Cc1[c]cc(C(C)=O)s1 + [H] | 484
vinyl: C=Cc1ccc(C=C)s1 | C=Cc1[c]cc(C=C)s1 + [H] | 484
ethynyl: C#Cc1ccc(C=C)s1 | C#Cc1c[c]c(C=C)s1 + [H] | 485
formyl: C=Cc1ccc(C=O)s1 | C=Cc1[c]cc(C=O)s1 + [H] | 485
carboxy: C=Cc1ccc(C(=O)O)s1 | C=Cc1[c]cc(C(=O)O)s1 + [H] | 485
methoxycarbonyl: C=Cc1ccc(C(=O)OC)s1 | C=Cc1[c]cc(C(=O)OC)s1 + [H] | 485
methylsulfonyl: C=Cc1ccc(S(C)(=O)=O)s1 | C=Cc1[c]cc(S(C)(=O)=O)s1 + [H] | 486
nitro: C=Cc1ccc([N+](=O)[O-])s1 | C=Cc1[c]cc([N+](=O)[O-])s1 + [H] | 486
trifluoromethyl: C=Cc1ccc(C(F)(F)F)s1 | C=Cc1[c]cc(C(F)(F)F)s1 + [H] | 487
cyano: C=Cc1ccc(C#N)s1 | C=Cc1[c]cc(C#N)s1 + [H] | 487

substituent: molecule, product, bond dissociation enthalpy (kJ/mol)
methylthio: CSC(O)CC(=O)CCN, CSC([O])CC(=O)CCN + [H], 438
H: NCCC(=O)CCO, NCCC(=O)CC[O] + [H], 450
benzyl: NCCC(=O)CC(O)Cc1ccccc1, NCCC(=O)CC([O])Cc1ccccc1 + [H], 453
cyclobutyl: NCCC(=O)CC(O)C1CCC1, NCCC(=O)CC([O])C1CCC1 + [H], 453
trifluoromethoxy: NCCC(=O)CC(O)OC(F)(F)F, NCCC(=O)CC([O])OC(F)(F)F + [H], 453
4-cyanophenyl: N#Cc1ccc(C(O)CC(=O)CCN)cc1, N#Cc1ccc(C([O])CC(=O)CCN)cc1 + [H], 459